Distorted molecules, calculated positions (bohr) and forces (hartree/bohr, ±0.00018). Atoms in the order of the SMILES, hydrogens last

# C[Si](C)(C)/C=C\C=C/S

Energy above the relaxed shape: 0.0095 hartree

C1: at (-3.707, -1.586, 1.157); force (-0.0008, -0.0054, -0.0044)
Si2: at (-2.001, 1.438, 0.592); force (0.0137, 0.0009, 0.0120)
C3: at (-0.083, 2.309, 3.495); force (-0.0329, -0.0088, 0.0055)
C4: at (-4.243, 4.018, -0.085); force (-0.0271, -0.0014, -0.0036)
C5: at (0.189, 1.186, -2.154); force (-0.0097, 0.0162, -0.0221)
C6: at (2.109, -0.417, -2.521); force (0.0237, -0.0194, -0.0142)
C7: at (3.006, -2.379, -0.775); force (-0.0473, 0.0403, 0.0162)
C8: at (4.917, -3.901, -1.103); force (0.0254, -0.0007, -0.0429)
S9: at (6.775, -3.924, -3.940); force (-0.0053, -0.0014, 0.0121)
H10: at (-4.782, -2.193, -0.525); force (0.0034, 0.0027, 0.0082)
H11: at (-4.996, -1.325, 2.745); force (-0.0023, -0.0017, -0.0011)
H12: at (-2.401, -3.114, 1.661); force (-0.0027, 0.0029, -0.0017)
H13: at (1.209, 0.791, 3.959); force (0.0057, 0.0010, 0.0029)
H14: at (-1.405, 2.606, 5.129); force (0.0126, -0.0034, -0.0129)
H15: at (0.876, 4.057, 3.149); force (0.0101, 0.0085, -0.0003)
H16: at (-5.356, 3.545, -1.821); force (0.0075, 0.0055, 0.0131)
H17: at (-3.283, 5.798, -0.409); force (0.0021, 0.0035, -0.0013)
H18: at (-5.626, 4.315, 1.488); force (0.0112, -0.0032, -0.0123)
H19: at (-0.168, 2.475, -3.813); force (0.0027, -0.0120, 0.0191)
H20: at (3.172, -0.398, -4.326); force (-0.0077, 0.0044, 0.0095)
H21: at (1.940, -2.444, 1.004); force (0.0078, -0.0053, -0.0052)
H22: at (5.421, -5.222, 0.244); force (0.0104, -0.0241, 0.0241)
H23: at (8.290, -5.798, -3.184); force (-0.0002, 0.0008, -0.0009)

Bond to hydrogen, length, relaxed length, force on H away from its neighbour:
C1–H10 2.086 2.061 -0.0091
C1–H11 2.062 2.062 0.0004
C1–H12 2.072 2.061 -0.0043
C3–H13 2.047 2.061 0.0035
C3–H14 2.123 2.062 -0.0183
C3–H15 2.024 2.061 0.0122
C4–H16 2.116 2.062 -0.0159
C4–H17 2.048 2.063 0.0042
C4–H18 2.115 2.060 -0.0169
C5–H19 2.131 2.056 -0.0226
C6–H20 2.095 2.053 -0.0121
C7–H21 2.075 2.046 -0.0083
C8–H22 1.953 2.039 0.0356
S9–H23 2.526 2.521 -0.0010

# C=C[C@H](Cl)S/C=C/[Si](C)(C)C

Energy above the relaxed shape: 0.1018 hartree

C1: at (3.017, 6.245, -1.547); force (-0.2036, 0.1486, -0.0199)
C2: at (4.555, 4.759, -2.290); force (0.1679, -0.1627, 0.0043)
C3: at (4.505, 2.712, -4.202); force (-0.0045, 0.0201, -0.0483)
Cl4: at (1.963, 3.497, -6.646); force (0.0111, -0.0063, 0.0153)
S5: at (4.366, -0.530, -3.339); force (0.0009, 0.0121, 0.0052)
C6: at (1.696, -0.448, -1.415); force (0.0066, -0.0846, 0.0227)
C7: at (0.912, -2.637, -0.124); force (-0.0330, 0.1314, -0.0269)
Si8: at (-2.039, -2.353, 1.659); force (-0.0076, -0.0360, 0.0239)
C9: at (-4.446, -4.739, 0.377); force (0.0295, -0.0219, 0.0278)
C10: at (-3.442, 0.799, 1.524); force (-0.0117, 0.0005, 0.0368)
C11: at (-1.110, -3.249, 5.114); force (-0.1552, -0.0909, -0.0694)
H12: at (3.213, 7.574, -0.106); force (0.0062, 0.0126, 0.0246)
H13: at (1.187, 6.687, -2.917); force (0.0437, -0.0144, 0.0399)
H14: at (6.180, 4.430, -0.862); force (-0.0156, 0.0029, -0.0301)
H15: at (6.172, 2.949, -5.417); force (-0.0029, -0.0070, 0.0058)
H16: at (0.689, 1.232, -1.412); force (-0.0173, 0.0307, 0.0027)
H17: at (1.891, -4.195, -0.405); force (0.0476, -0.0751, -0.0086)
H18: at (-6.121, -4.952, 1.585); force (0.0038, 0.0030, -0.0054)
H19: at (-3.462, -6.642, 0.333); force (-0.0117, 0.0184, 0.0016)
H20: at (-4.935, -4.345, -1.526); force (-0.0085, 0.0067, -0.0173)
H21: at (-5.153, 0.828, 2.792); force (0.0138, -0.0017, -0.0158)
H22: at (-2.150, 2.121, 2.383); force (0.0057, 0.0097, 0.0002)
H23: at (-3.924, 1.400, -0.315); force (-0.0074, 0.0079, -0.0205)
H24: at (-0.085, -2.005, 5.899); force (0.0799, 0.0862, 0.0649)
H25: at (-0.530, -5.190, 5.092); force (0.0188, -0.0063, 0.0015)
H26: at (-3.126, -3.530, 6.125); force (0.0436, 0.0160, -0.0149)

Bond to hydrogen, length, relaxed length, force on H away from its neighbour:
C1–H12 1.970 2.040 0.0271
C1–H13 2.328 2.040 -0.0606
C2–H14 2.188 2.048 -0.0317
C3–H15 2.076 2.056 -0.0065
C6–H16 1.959 2.049 0.0352
C7–H17 1.861 2.058 0.0892
C9–H18 2.076 2.062 -0.0065
C9–H19 2.143 2.062 -0.0217
C9–H20 2.004 2.061 0.0198
C10–H21 2.130 2.062 -0.0205
C10–H22 2.038 2.063 0.0100
C10–H23 1.994 2.060 0.0231
C11–H24 1.793 2.060 0.1339
C11–H25 2.026 2.062 0.0114
C11–H26 2.273 2.062 -0.0473

# [N-]=[N+]=NCCOc1ccccc1

Energy above the relaxed shape: 0.0886 hartree

N1: at (1.241, -3.848, 6.405); force (0.0419, 0.0035, -0.0053)
N2: at (-0.507, -2.727, 5.882); force (0.1170, -0.0734, 0.0340)
N3: at (-2.642, -2.344, 5.761); force (-0.1500, 0.1199, -0.0436)
C4: at (-2.821, 0.672, 4.813); force (-0.0136, -0.0510, 0.0184)
C5: at (-2.557, 0.897, 2.080); force (0.0052, 0.0055, -0.0526)
O6: at (0.014, 0.068, 1.500); force (-0.0404, 0.0104, 0.0237)
C7: at (0.726, 0.172, -0.953); force (-0.0084, -0.0036, 0.0562)
C8: at (3.141, -0.602, -1.262); force (0.0619, -0.0007, -0.0571)
C9: at (4.161, -0.512, -3.834); force (-0.0789, -0.0021, 0.1089)
C10: at (2.561, 0.036, -5.709); force (0.0663, -0.0113, -0.0303)
C11: at (0.315, 0.847, -5.135); force (-0.1087, 0.0348, -0.0241)
C12: at (-0.818, 1.010, -2.800); force (-0.0106, 0.0020, -0.0128)
H13: at (-1.499, 1.767, 5.832); force (0.0239, 0.0043, 0.0099)
H14: at (-4.587, 1.365, 5.397); force (-0.0283, -0.0001, 0.0074)
H15: at (-2.841, 2.980, 1.418); force (0.0063, -0.0325, 0.0142)
H16: at (-4.025, -0.277, 0.968); force (0.0241, 0.0144, 0.0198)
H17: at (4.364, -1.124, 0.342); force (-0.0126, 0.0033, -0.0104)
H18: at (5.912, -1.044, -3.974); force (0.0980, -0.0282, -0.0180)
H19: at (3.259, -0.070, -7.584); force (-0.0015, 0.0024, -0.0167)
H20: at (-0.855, 1.359, -6.692); force (-0.0098, 0.0052, -0.0113)
H21: at (-2.785, 1.591, -2.429); force (0.0181, -0.0026, -0.0105)

Bond to hydrogen, length, relaxed length, force on H away from its neighbour:
C4–H13 1.996 2.063 0.0232
C4–H14 1.985 2.054 0.0273
C5–H15 2.204 2.068 -0.0358
C5–H16 2.184 2.064 -0.0340
C8–H17 2.084 2.041 -0.0162
C9–H18 1.835 2.042 0.1030
C10–H19 2.004 2.041 0.0150
C11–H20 2.014 2.042 0.0158
C12–H21 2.084 2.039 -0.0197

# CC(=O)CCCC(C)C

Energy above the relaxed shape: 0.0373 hartree

C1: at (6.704, 0.764, -3.162); force (0.0001, -0.0007, -0.0031)
C2: at (4.302, -0.549, -2.373); force (0.0171, 0.0058, -0.0066)
O3: at (2.955, -1.607, -3.892); force (-0.0001, 0.0011, 0.0013)
C4: at (3.695, -0.493, 0.423); force (0.0184, 0.0093, -0.0297)
C5: at (1.055, -1.288, 0.653); force (-0.0098, -0.0222, 0.1546)
C6: at (-0.967, 0.558, 0.258); force (-0.0112, 0.0197, -0.0328)
C7: at (-3.681, -0.372, 0.561); force (0.0015, -0.0036, 0.0008)
C8: at (-5.522, 1.543, -0.548); force (0.0008, 0.0007, -0.0006)
C9: at (-4.341, -0.909, 3.313); force (0.0001, -0.0003, 0.0002)
H10: at (7.123, 0.346, -5.128); force (0.0005, 0.0005, 0.0003)
H11: at (6.474, 2.799, -2.924); force (-0.0001, -0.0001, 0.0000)
H12: at (8.273, 0.185, -1.960); force (0.0000, -0.0001, 0.0002)
H13: at (5.103, -1.703, 1.339); force (-0.0063, -0.0022, 0.0010)
H14: at (4.057, 1.414, 1.134); force (-0.0029, -0.0009, 0.0004)
H15: at (0.670, -3.150, 0.109); force (-0.0043, -0.0222, -0.0243)
H16: at (0.913, -1.700, 3.087); force (0.0031, 0.0076, -0.0580)
H17: at (-0.729, 2.301, 1.355); force (0.0039, -0.0039, 0.0007)
H18: at (-0.661, 1.049, -1.724); force (-0.0109, 0.0111, -0.0051)
H19: at (-3.857, -2.135, -0.508); force (-0.0002, 0.0002, 0.0000)
H20: at (-7.465, 0.876, -0.409); force (0.0001, -0.0002, 0.0004)
H21: at (-5.110, 1.912, -2.533); force (0.0001, -0.0001, 0.0004)
H22: at (-5.397, 3.334, 0.469); force (0.0000, 0.0001, 0.0000)
H23: at (-4.128, 0.803, 4.446); force (0.0001, -0.0001, 0.0001)
H24: at (-6.295, -1.539, 3.487); force (-0.0001, 0.0002, -0.0002)
H25: at (-3.140, -2.367, 4.128); force (0.0003, 0.0001, 0.0000)

Bond to hydrogen, length, relaxed length, force on H away from its neighbour:
C1–H10 2.053 2.053 -0.0003
C1–H11 2.062 2.062 -0.0001
C1–H12 2.060 2.060 0.0001
C4–H13 2.070 2.070 -0.0026
C4–H14 2.067 2.067 -0.0012
C5–H15 1.978 2.062 0.0284
C5–H16 2.473 2.060 -0.0585
C6–H17 2.073 2.073 -0.0025
C6–H18 2.065 2.065 0.0059
C7–H19 2.069 2.069 -0.0002
C8–H20 2.059 2.059 0.0000
C8–H21 2.061 2.061 -0.0004
C8–H22 2.063 2.063 0.0001
C9–H23 2.064 2.064 0.0000
C9–H24 2.060 2.060 0.0000
C9–H25 2.057 2.057 0.0001

# C#CCC(CF)(OC)OC

Energy above the relaxed shape: 0.1186 hartree

C1: at (1.664, 6.155, 0.013); force (-0.0089, 0.1231, -0.0156)
C2: at (2.083, 4.002, 0.246); force (0.0141, -0.0849, 0.0056)
C3: at (2.542, 1.286, 0.526); force (0.0716, 0.0110, 0.0424)
C4: at (0.187, -0.227, 0.664); force (-0.0343, 0.0016, -0.0789)
C5: at (-1.297, 0.560, 2.827); force (-0.0879, -0.0002, -0.0448)
F6: at (-3.786, -0.451, 3.183); force (-0.0110, -0.0312, -0.0248)
O7: at (0.828, -2.711, 0.530); force (-0.0082, -0.0338, 0.0044)
C8: at (-1.210, -4.659, 0.645); force (0.0659, -0.0176, -0.1236)
O9: at (-1.466, 0.494, -1.495); force (0.0132, -0.0111, 0.0063)
C10: at (-0.394, 0.121, -3.969); force (0.0801, -0.0368, 0.0619)
H11: at (1.595, 8.261, -0.272); force (-0.0029, -0.0413, 0.0064)
H12: at (4.197, 0.669, -0.785); force (-0.0403, 0.0025, 0.0164)
H13: at (3.464, 1.025, 2.545); force (-0.0130, 0.0051, -0.0367)
H14: at (-0.730, 0.034, 4.443); force (0.0750, -0.0349, 0.1166)
H15: at (-2.021, 2.327, 2.985); force (0.0156, 0.0711, -0.0130)
H16: at (0.149, -6.658, 0.117); force (-0.0514, 0.0612, 0.0134)
H17: at (-1.825, -4.768, 2.407); force (-0.0329, -0.0067, 0.0760)
H18: at (-2.813, -4.184, -0.867); force (0.0389, -0.0147, 0.0354)
H19: at (-1.898, 0.091, -5.145); force (-0.0414, 0.0040, -0.0431)
H20: at (1.112, 1.522, -4.331); force (-0.0148, 0.0016, -0.0052)
H21: at (0.727, -1.809, -4.055); force (-0.0275, 0.0321, 0.0009)

Bond to hydrogen, length, relaxed length, force on H away from its neighbour:
C1–H11 2.126 2.005 -0.0417
C3–H12 2.200 2.059 -0.0408
C3–H13 2.235 2.060 -0.0391
C5–H14 1.792 2.058 0.1392
C5–H15 1.916 2.057 0.0586
C8–H16 2.474 2.051 -0.0805
C8–H17 1.869 2.058 0.0828
C8–H18 2.254 2.057 -0.0545
C10–H19 1.909 2.051 0.0591
C10–H20 2.089 2.063 -0.0087
C10–H21 2.234 2.061 -0.0416

# C/C(=C\CCO)CC#N

Energy above the relaxed shape: 0.0127 hartree

C1: at (-1.071, 2.673, 1.781); force (0.0005, -0.0310, -0.0257)
C2: at (1.010, 0.617, 1.258); force (-0.0348, 0.0372, 0.0188)
C3: at (0.555, -1.760, 0.579); force (-0.0285, 0.0236, 0.0083)
C4: at (-1.957, -2.941, 0.105); force (-0.0020, -0.0061, -0.0025)
C5: at (-2.534, -2.989, -2.717); force (0.0184, 0.0104, -0.0123)
O6: at (-2.831, -0.473, -3.767); force (0.0288, -0.0064, 0.0123)
C7: at (3.611, 1.595, 1.801); force (0.0130, -0.0080, -0.0491)
C8: at (4.283, 3.609, -0.092); force (-0.0099, -0.0376, 0.0383)
N9: at (4.749, 5.119, -1.559); force (0.0074, 0.0251, -0.0243)
H10: at (-2.990, 1.962, 1.287); force (0.0156, 0.0057, 0.0047)
H11: at (-1.041, 3.212, 3.736); force (0.0013, 0.0038, 0.0097)
H12: at (-0.721, 4.331, 0.593); force (0.0010, -0.0018, 0.0037)
H13: at (2.100, -2.903, 0.315); force (0.0366, -0.0288, -0.0067)
H14: at (-1.907, -4.925, 0.806); force (-0.0035, 0.0131, -0.0033)
H15: at (-3.498, -1.904, 1.007); force (0.0036, -0.0039, 0.0028)
H16: at (-4.307, -3.888, -3.022); force (-0.0143, -0.0073, -0.0038)
H17: at (-1.056, -4.105, -3.750); force (-0.0104, 0.0115, 0.0064)
H18: at (-1.198, 0.415, -3.509); force (-0.0239, -0.0131, -0.0037)
H19: at (3.843, 2.363, 3.624); force (-0.0008, 0.0078, 0.0230)
H20: at (4.941, 0.029, 1.526); force (0.0018, 0.0060, 0.0034)

Bond to hydrogen, length, relaxed length, force on H away from its neighbour:
C1–H10 2.105 2.050 -0.0172
C1–H11 2.028 2.064 0.0104
C1–H12 2.069 2.063 -0.0034
C3–H13 1.940 2.053 0.0470
C4–H14 2.105 2.065 -0.0135
C4–H15 2.065 2.057 -0.0034
C5–H16 2.011 2.055 0.0164
C5–H17 2.121 2.068 -0.0164
O6–H18 1.877 1.815 -0.0275
C7–H19 1.992 2.065 0.0240
C7–H20 2.073 2.057 -0.0038